Relaxed molecules, calculated positions (Å). Atoms in the order of the SMILES, hydrogens last

29
C12H12N4O
C 2.206 2.289 -1.442
C 2.878 1.482 -2.513
O 3.740 1.945 -3.231
N 2.514 0.157 -2.707
C 1.593 -0.671 -2.092
N 1.542 -1.895 -2.637
C 0.675 -2.725 -2.065
C -0.128 -2.368 -0.995
C -0.005 -1.062 -0.519
C -0.803 -0.544 0.605
C -0.449 0.660 1.222
C -1.178 1.162 2.284
C -2.299 0.478 2.764
N -3.069 1.010 3.789
C -2.667 -0.720 2.146
C -1.928 -1.220 1.087
N 0.874 -0.215 -1.075
H 2.606 3.295 -1.501
H 1.127 2.288 -1.573
H 2.405 1.856 -0.464
H 3.018 -0.288 -3.459
H 0.626 -3.723 -2.484
H -0.801 -3.083 -0.552
H 0.414 1.195 0.857
H -0.885 2.095 2.747
H -3.620 0.345 4.303
H -2.592 1.658 4.392
H -3.541 -1.255 2.493
H -2.251 -2.141 0.624

SMILES: CC(=O)Nc1nccc(-c2ccc(N)cc2)n1

---

17
C6H9NS
N 0.650 1.842 1.157
C 1.670 1.072 0.456
C 1.099 0.519 -0.848
C -0.034 -0.430 -0.613
C -1.377 -0.172 -0.644
C -2.173 -1.300 -0.296
C -1.418 -2.399 -0.004
S 0.256 -2.065 -0.153
H 1.021 2.222 2.016
H -0.120 1.234 1.413
H 2.500 1.740 0.222
H 2.074 0.239 1.045
H 1.896 0.026 -1.407
H 0.734 1.351 -1.449
H -1.775 0.796 -0.909
H -3.251 -1.297 -0.270
H -1.752 -3.381 0.280

SMILES: NCCc1cccs1